Proton affinities, calculated (isolated molecules, 298.15 K, machine-learned potential, ±0.03 eV)

**O=C1NC(c2ccc(Cl)cc2)C1[N+](=O)[O-]**

ion formed	atom	proton affinity (eV)
O=[N+]([O-])C1C(=[OH+])NC1c1ccc(Cl)cc1	O	8.533

**O=C1NC(c2ccccc2)C1c1cccs1**

ion formed	atom	proton affinity (eV)
[OH+]=C1NC(c2ccccc2)C1c1cccs1	O	9.160